# Reaction enthalpies from bond strengths, computed (gas phase, 298.15 K, bond dissociation enthalpies in kJ/mol, ±2 kJ/mol)

O=C(C=CC1CCC1)OCO + Cl → O=C(C=CCl)OCO + C1CCC1: ΔH 51 kJ/mol
  broken: C-C in O=C(C=CC1CCC1)OCO 439, Cl-H in Cl 431
  formed: C-Cl in O=C(C=CCl)OCO 401, C-H in C1CCC1 418